Reaction thermochemistry, calculated (isolated molecules, 298.15 K, from a machine-learned potential, ±3 kJ/mol)

reaction: type | ΔH (kJ/mol) | Gibbs energy of reaction (kJ/mol)
CC(=N)COC(F)(F)F + ClCl (chlorine) = CC(=N)C(Cl)OC(F)(F)F + Cl (hydrogen chloride): chlorination of a saturated carbon | -114 | -111
CC(=N)COC(F)(F)F + ClCl (chlorine) = N=C(CCl)COC(F)(F)F + Cl (hydrogen chloride): chlorination of a saturated carbon | -107 | -103
O=CCC(=O)c1ccc(F)cc1 + ClCl (chlorine) = O=CCC(=O)c1ccc(F)c(Cl)c1 + Cl (hydrogen chloride): chlorination of the aromatic ring | -109 | -106
O=CCC(=O)c1ccc(F)cc1 + OO (hydrogen peroxide) = O=C(O)CC(=O)c1ccc(F)cc1 + O (water): oxidation of the C(=O)-H group with hydrogen peroxide | -369 | -361
O=S(=O)(O)OCF + O (water) = O=S(=O)(O)O + OCF: hydrolysis of the sulfonate or sulfate | 1 | -4
O=S(=O)(O)OCF + ClCl (chlorine) = O=S(=O)(O)OC(F)Cl + Cl (hydrogen chloride): chlorination of a saturated carbon | -111 | -109
CS(=O)(=O)c1c[nH]c(CO)n1 + O[N+](=O)[O-] (nitric acid) = CS(=O)(=O)c1nc(CO)[nH]c1[N+](=O)[O-] + O (water): nitration of the aromatic ring with nitric acid | -86 | -79
CS(=O)(=O)c1c[nH]c(CO)n1 + ClCl (chlorine) = O=S(=O)(CCl)c1c[nH]c(CO)n1 + Cl (hydrogen chloride): chlorination of a saturated carbon | -99 | -96
C[Si](C)(C)CON=O + O (water) = C[Si](C)(C)CO + O=NO: hydrolysis of the nitrite | 30 | 26
C[Si](C)(C)CON=O + ClCl (chlorine) = C[Si](C)(C)C(Cl)ON=O + Cl (hydrogen chloride): chlorination of a saturated carbon | -132 | -128